A relaxed molecule, computed positions (Å). Atoms in no particular order

Positions:
H1 -3.149 1.655 1.127
H2 2.249 -2.355 2.355
C3 -0.885 1.414 -1.492
O4 -0.853 1.215 -2.680
O5 0.176 1.309 -0.680
O6 -2.337 -0.134 0.501
C7 -2.413 -0.768 1.756
H8 0.804 -2.512 -0.891
H9 3.484 1.060 -0.738
H10 -2.978 1.618 -1.358
C11 1.425 0.902 -1.293
C12 1.478 -2.377 1.590
C13 -2.116 1.866 -0.743
H14 0.739 -0.744 -2.462
H15 1.514 1.446 -2.233
H16 2.392 0.848 0.628
C17 2.511 1.336 -0.334
H18 0.528 -2.052 2.025
H19 -2.447 -1.839 1.579
H20 -1.539 -0.529 2.370
H21 -0.040 -1.165 -0.113
C22 1.401 -0.590 -1.611
H23 -1.383 1.529 1.254
H24 -3.314 -0.464 2.297
O25 1.884 -1.519 0.553
H26 2.406 -0.887 -1.917
H27 2.483 2.417 -0.203
C28 0.932 -1.497 -0.495
H29 1.359 -3.405 1.229
C30 -2.248 1.268 0.637
H31 -2.063 2.953 -0.659

Bonds of each atom but hydrogen, with their lengths:
C3: O4 1.205, O5 1.340, C13 1.510
O4: C3 1.205
O5: C3 1.340, C11 1.450
O6: C7 1.408, C30 1.411
C7: O6 1.408, H19 1.086, H20 1.095, H24 1.094
C11: O5 1.450, H15 1.090, C17 1.512, C22 1.526
C12: H2 1.086, H18 1.094, O25 1.406, H29 1.096
C13: C3 1.510, H10 1.088, C30 1.510, H31 1.092
C17: H9 1.089, C11 1.512, H16 1.085, H27 1.089
C22: C11 1.526, H14 1.089, H26 1.092, C28 1.513
O25: C12 1.406, C28 1.416
C28: H8 1.097, H21 1.096, C22 1.513, O25 1.416
C30: H1 1.096, O6 1.411, C13 1.510, H23 1.094

Double bond: C3=O4

SMILES: COCCC(=O)O[C@@H](C)CCOC

Atoms in the order of the SMILES: C7, O6, C30, C13, C3, O4, O5, C11, C17, C22, C28, O25, C12